## Calculated reaction enthalpies from bond strengths (gas phase, 298.15 K, bond dissociation enthalpies in kJ/mol, machine-learned potential, ±2 kJ/mol)

CCC=NCS(C)(=O)=O + N -> CN + CC=NCS(C)(=O)=O; broken C-C in CCC=NCS(C)(=O)=O 331, N-H in N 449; formed C-N in CN 352, C-H in CC=NCS(C)(=O)=O 382; ΔH 780 - 734 = 46 kJ/mol